**Conformers, computed (isolated molecules, atoms numbered as in the SMILES, hydrogens last, from a machine-learned potential, ±0.004 eV)**

COCC(=O)CCC(=O)[Si](C)(C)C:

{"conformer": "1", "shape": "C1-O2-C3-C4 -75°; O2-C3-C4-O5 152°; C3-C4-C6-C7 169°; C4-C6-C7-C8 -67°; C6-C7-C8-O9 -14°", "relative_energy_ev": 0.000}
{"conformer": "2", "shape": "C1-O2-C3-C4 -177°; O2-C3-C4-O5 -163°; C3-C4-C6-C7 172°; C4-C6-C7-C8 -66°; C6-C7-C8-O9 -21°", "relative_energy_ev": 0.010}
{"conformer": "3", "shape": "C1-O2-C3-C4 75°; O2-C3-C4-O5 -4°; C3-C4-C6-C7 144°; C4-C6-C7-C8 -62°; C6-C7-C8-O9 -4°", "relative_energy_ev": 0.019}
{"conformer": "4", "shape": "C1-O2-C3-C4 -75°; O2-C3-C4-O5 146°; C3-C4-C6-C7 -156°; C4-C6-C7-C8 64°; C6-C7-C8-O9 10°", "relative_energy_ev": 0.034}
{"conformer": "5", "shape": "C1-O2-C3-C4 -72°; O2-C3-C4-O5 -5°; C3-C4-C6-C7 145°; C4-C6-C7-C8 -65°; C6-C7-C8-O9 -4°", "relative_energy_ev": 0.041}

COCC(=O)CCC(=O)c1ccc(Cl)cc1:

{"conformer": "1", "shape": "C1-O2-C3-C4 -177°; O2-C3-C4-O5 -157°; C3-C4-C6-C7 158°; C4-C6-C7-C8 -67°; C6-C7-C8-O9 -2°", "relative_energy_ev": 0.000}
{"conformer": "2", "shape": "C1-O2-C3-C4 -76°; O2-C3-C4-O5 3°; C3-C4-C6-C7 -144°; C4-C6-C7-C8 64°; C6-C7-C8-O9 -1°", "relative_energy_ev": 0.009}
{"conformer": "3", "shape": "C1-O2-C3-C4 -76°; O2-C3-C4-O5 145°; C3-C4-C6-C7 -151°; C4-C6-C7-C8 65°; C6-C7-C8-O9 2°", "relative_energy_ev": 0.020}
{"conformer": "4", "shape": "C1-O2-C3-C4 73°; O2-C3-C4-O5 4°; C3-C4-C6-C7 -144°; C4-C6-C7-C8 67°; C6-C7-C8-O9 0°", "relative_energy_ev": 0.032}